Electron affinities of radicals, calculated (isolated molecules, 298.15 K, ±2 kJ/mol)

radical	anion	electron affinity (kJ/mol)
COC(=O)[CH]OC(=O)CC(C)=O	COC(=O)[CH-]OC(=O)CC(C)=O	212.2
COC(=O)COC(=O)[CH]C(C)=O	COC(=O)COC(=O)[CH-]C(C)=O	285.7
[CH2]C(=O)CC(=O)OCC(=O)OC	[CH2-]C(=O)CC(=O)OCC(=O)OC	191.7
[NH]NC1COC1	[NH-]NC1COC1	30.6
N[N]C1COC1	N[N-]C1COC1	42.8
[C]#Cc1cc2ccccc2o1	[C-]#Cc1cc2ccccc2o1	322.5
[O]CC=CC=CC=O	O=CC=CC=CC[O-]	247.8
[NH]Cc1cc(F)c(C(N)=O)o1	[NH-]Cc1cc(F)c(C(N)=O)o1	140.3
[NH]C(=O)c1oc(CN)cc1F	[NH-]C(=O)c1oc(CN)cc1F	302.4
[C]#CCCC(=O)OOC	[C-]#CCCC(=O)OOC	313.8
C#CC[CH]C(=O)OOC	C#CC[CH-]C(=O)OOC	203.8
C=Cc1cccc([N]C(=O)Cc2ccccc2)c1	C=Cc1cccc([N-]C(=O)Cc2ccccc2)c1	281.9
C=Cc1cccc(NC(=O)[CH]c2ccccc2)c1	C=Cc1cccc(NC(=O)[CH-]c2ccccc2)c1	208.5